Dissociation curves of Fc1cnco1 and CNC, C···N, calculated (gas phase, molecules kept rigid in the shapes that they have in contact, zero with the same shapes far apart, ±0.1 kcal/mol):

distance (Å): interaction energy (kcal/mol)
2.86: -2.1
3.06: -4.4
3.26: -4.9
3.46: -4.6
3.66: -4.1
3.96: -3.1
4.26: -2.3
4.76: -1.4
5.26: -0.9
6.26: -0.4
7.26: -0.2
9.26: -0.1